Conformers of C[C@@H](c1nc(N)c[nH]1)[C@H]1NCc2oncc2S1, calculated (gas phase, atoms numbered as in the SMILES, hydrogens last, machine-learned potential, ±0.1 kcal/mol):

conformer: shape | ΔE (kcal/mol)
1: C1-C2-C3-N4 -99°; N4-C5-N6-H22 -21°; C1-C2-C9-N10 -54°; hydrogen bond N8-H···N10 2.29 Å | 0.00
2: C1-C2-C3-N4 -98°; N4-C5-N6-H22 145°; C1-C2-C9-N10 -54°; hydrogen bond N8-H···N10 2.28 Å | 0.00
3: C1-C2-C3-N4 -136°; N4-C5-N6-H22 -141°; C1-C2-C9-N10 153° | 0.94
4: C1-C2-C3-N4 52°; N4-C5-N6-H22 145°; C1-C2-C9-N10 62° | 1.09
5: C1-C2-C3-N4 65°; N4-C5-N6-H22 21°; C1-C2-C9-N10 53° | 1.17